# Geometry and vibrations (computed, isolated molecules, Å, at the energy minimum)

## C=C[C@H]1CC[C@@H](NS(=O)(=O)c2ccncc2)CC1, C13H18N2O2S

36
C=C[C@H]1CC[C@@H](NS(=O)(=O)c2ccncc2)CC1
H -1.306 -2.117 -1.958
C -0.590 2.076 0.753
C -1.629 1.230 1.496
S 0.212 -2.816 0.405
H 1.649 0.868 1.904
C -1.243 2.933 -0.285
H -0.098 2.731 1.481
C 0.096 -0.579 1.924
H 0.003 0.560 -0.653
H -1.726 -0.288 3.042
C -0.254 -1.988 -2.166
H -0.727 4.821 0.492
H -0.493 0.931 3.299
H 1.867 -0.386 0.706
C 1.119 0.260 1.165
H -1.499 -1.829 1.324
H 0.604 -1.133 2.716
C 0.184 -1.552 -3.408
H 2.808 -2.323 -0.768
O 1.409 -3.061 1.144
H -0.529 -1.328 -4.190
C 0.471 1.167 0.126
H -2.354 1.883 1.982
H -1.720 4.833 -1.066
C -0.975 0.321 2.532
O -0.778 -3.828 0.219
C 2.375 -1.661 -2.784
H -2.180 0.630 0.766
H -1.756 2.404 -1.083
N -0.581 -1.530 1.023
H 1.233 1.776 -0.362
C 0.707 -2.258 -1.200
N 1.473 -1.383 -3.724
C 2.048 -2.103 -1.503
H 3.412 -1.526 -3.062
C -1.231 4.265 -0.288

Frequencies (harmonic, cm-1): 19, 34, 46, 67, 73, 127, 145, 172, 196, 207, 268, 286, 304, 315, 336, 368, 378, 397, 404, 433, 479, 490, 502, 517, 588, 611, 672, 674, 694, 735, 747, 792, 830, 830, 850, 891, 904, 934, 939, 952, 960, 986, 1002, 1006, 1007, 1020, 1030, 1059, 1088, 1094, 1099, 1103, 1123, 1133, 1178, 1193, 1200, 1212, 1238, 1255, 1261, 1295, 1310, 1323, 1328, 1337, 1348, 1373, 1376, 1386, 1393, 1399, 1416, 1435, 1441, 1465, 1485, 1490, 1496, 1505, 1517, 1612, 1625, 1693, 3004, 3027, 3029, 3032, 3037, 3056, 3073, 3083, 3086, 3096, 3128, 3144, 3181, 3183, 3211, 3218, 3235, 3561
Zero-point energy: 8.175 eV
Entropy at 298.15 K (vibrations below 60 cm^-1 counted as 60): 545.4 J/(mol K)
Rotational constants (GHz): 0.520, 0.304, 0.228

## C=C[C@@H]1CC[C@H](Nc2nnno2)N1, C7H11N5O

24
C=C[C@@H]1CC[C@H](Nc2nnno2)N1
N 2.370 -2.205 -3.706
H -0.270 -2.222 0.034
C -0.452 -0.635 1.566
C 1.192 -1.151 -2.208
H -1.337 1.667 -0.491
C -0.543 -0.214 -0.772
O 2.387 -1.083 -2.765
C -0.997 0.779 1.357
N -0.682 1.039 -0.053
H -0.878 -1.120 2.442
N 0.449 -2.139 -2.661
H 0.745 3.498 2.684
H 1.404 0.542 -1.117
H -0.677 1.651 3.338
H 0.623 2.982 0.908
N 1.257 -2.740 -3.585
H 0.631 -0.590 1.685
N 0.840 -0.277 -1.263
H -2.083 0.748 1.516
C 0.359 2.815 1.942
H -1.208 -0.281 -1.634
C -0.420 1.794 2.294
H -1.888 -1.546 0.236
C -0.822 -1.312 0.252

Frequencies (harmonic, cm-1): 35, 53, 71, 104, 129, 188, 238, 291, 327, 340, 359, 434, 491, 531, 588, 627, 641, 664, 668, 774, 782, 844, 869, 891, 936, 948, 969, 1003, 1011, 1023, 1032, 1046, 1055, 1094, 1112, 1137, 1176, 1212, 1229, 1273, 1302, 1321, 1328, 1350, 1368, 1389, 1415, 1447, 1449, 1452, 1490, 1502, 1507, 1651, 1694, 2967, 3056, 3062, 3070, 3127, 3140, 3148, 3162, 3251, 3591, 3645
Zero-point energy: 5.274 eV
Entropy at 298.15 K (vibrations below 60 cm^-1 counted as 60): 450.8 J/(mol K)
Rotational constants (GHz): 2.253, 0.388, 0.355

## C=C[C@@H]1CC[C@@H](OC(=O)[C@@H]2CCCOC2)C1, C13H20O3

36
C=C[C@@H]1CC[C@@H](OC(=O)[C@@H]2CCCOC2)C1
H -0.382 -4.383 0.748
C -0.665 -0.994 1.208
H -1.336 -1.430 -1.398
C -0.927 -2.329 0.537
H -1.975 -2.570 0.739
O -1.284 0.005 0.562
C 1.419 -3.209 0.612
H -1.196 1.279 2.178
O 0.602 -1.976 -1.313
H -1.140 4.036 -0.379
C -1.312 3.004 -0.688
O -0.015 -0.842 2.212
C 2.269 3.470 -0.842
C -1.079 1.335 1.100
H 2.981 4.089 -1.367
H -2.545 2.930 1.118
H 1.069 1.115 0.796
H 0.530 2.729 1.275
H 2.539 3.141 0.152
H 2.443 -2.793 -1.254
C -0.746 -2.237 -0.976
H -1.834 3.031 -1.643
C 0.047 2.286 -0.778
C 1.446 -3.041 -0.896
H -0.053 -3.417 2.186
C 1.113 3.124 -1.408
C -0.013 -3.415 1.099
C 0.283 1.855 0.666
H 2.044 -4.057 0.896
H -0.082 1.382 -1.383
H 1.121 -3.967 -1.388
H 1.838 -2.317 1.079
H -1.064 -3.186 -1.427
H 0.900 3.474 -2.413
C -2.097 2.245 0.402
H -2.897 1.635 -0.012

Frequencies (harmonic, cm-1): 10, 27, 36, 71, 103, 119, 123, 157, 208, 219, 261, 298, 330, 351, 402, 429, 431, 481, 498, 525, 588, 595, 630, 659, 731, 792, 806, 838, 863, 876, 878, 884, 902, 926, 933, 951, 964, 988, 1002, 1006, 1017, 1024, 1045, 1059, 1059, 1096, 1110, 1144, 1156, 1162, 1200, 1216, 1224, 1230, 1246, 1259, 1275, 1283, 1298, 1322, 1325, 1335, 1337, 1342, 1347, 1362, 1376, 1392, 1400, 1403, 1407, 1425, 1460, 1484, 1486, 1488, 1493, 1501, 1512, 1513, 1691, 1782, 2977, 2987, 3015, 3033, 3039, 3044, 3049, 3051, 3073, 3101, 3102, 3111, 3114, 3116, 3126, 3127, 3136, 3137, 3153, 3239
Zero-point energy: 8.611 eV
Entropy at 298.15 K (vibrations below 60 cm^-1 counted as 60): 518.8 J/(mol K)
Rotational constants (GHz): 0.866, 0.331, 0.290

## C=C[C@@H]1CC[C@@H](OC(=O)c2cn(C(C)(C)C)cn2)S[C@@H](C(N)=O)C1, C17H25N3O3S

49
C=C[C@@H]1CC[C@@H](OC(=O)c2cn(C(C)(C)C)cn2)S[C@@H](C(N)=O)C1
H -2.531 1.819 -0.140
C -0.008 2.037 -5.934
H -0.371 2.537 -3.913
O -2.504 2.708 -2.440
H 0.182 1.363 -1.994
C 0.469 -1.043 1.617
C 0.162 3.294 -6.340
H -3.327 0.164 -3.406
H 0.138 -2.379 6.928
H -2.188 0.194 -0.574
C -0.569 -0.528 3.395
H 0.303 0.540 5.873
H -1.291 -0.150 4.097
H 0.096 1.227 -6.651
C 1.243 -1.500 2.653
C -0.148 -2.177 5.897
H 0.403 3.527 -7.367
C -2.414 1.534 -2.124
H -0.336 -3.124 5.394
H 0.731 -0.250 -4.492
C 1.209 -0.064 5.871
N 0.569 -1.171 3.795
H 3.075 -1.706 4.748
C 0.016 -0.759 -2.006
O -0.178 -0.684 -0.579
H 0.643 -1.625 -2.216
C -1.751 1.025 -4.533
N -2.515 1.106 -0.847
H 1.991 0.489 5.351
H 1.713 1.175 -4.227
H 0.057 4.122 -5.651
H -1.073 -1.603 5.910
H 2.521 -2.424 6.258
N -0.668 -0.433 2.092
C 0.755 0.716 -3.979
S -1.578 -1.137 -2.750
C -2.291 0.466 -3.215
C 0.692 0.519 -2.463
H 2.182 -2.018 2.643
C 2.249 -2.236 5.221
H -1.785 0.213 -5.263
H 2.113 -3.196 4.725
H 1.519 -0.218 6.904
H 1.697 0.491 -2.040
C -0.346 1.634 -4.529
C 0.971 -1.412 5.196
C 0.799 -1.182 0.195
O 1.816 -1.682 -0.224
H -2.441 1.799 -4.867

Frequencies (harmonic, cm-1): 14, 17, 28, 36, 46, 54, 70, 83, 106, 116, 124, 151, 189, 204, 208, 221, 236, 246, 260, 267, 276, 282, 323, 330, 346, 348, 358, 371, 396, 428, 450, 453, 476, 482, 498, 506, 511, 544, 572, 607, 624, 640, 662, 680, 681, 726, 766, 770, 809, 814, 838, 845, 853, 876, 895, 937, 943, 952, 956, 963, 970, 978, 1002, 1021, 1036, 1042, 1053, 1056, 1062, 1074, 1111, 1119, 1125, 1151, 1160, 1192, 1214, 1233, 1243, 1249, 1260, 1262, 1271, 1274, 1296, 1317, 1325, 1328, 1346, 1350, 1362, 1371, 1382, 1388, 1397, 1408, 1409, 1413, 1416, 1438, 1463, 1471, 1486, 1491, 1492, 1496, 1507, 1511, 1514, 1526, 1529, 1588, 1623, 1692, 1744, 1768, 3025, 3027, 3038, 3041, 3044, 3044, 3047, 3051, 3081, 3086, 3096, 3100, 3124, 3124, 3126, 3127, 3129, 3130, 3134, 3143, 3234, 3261, 3305, 3578, 3704
Zero-point energy: 11.175 eV
Entropy at 298.15 K (vibrations below 60 cm^-1 counted as 60): 694.5 J/(mol K)
Rotational constants (GHz): 0.553, 0.088, 0.085

## C=C[C@@H]1CC[C@H](OC(=O)c2cn(C(C)(C)C)cn2)S[C@@H](C(N)=O)C1, C17H25N3O3S

49
C=C[C@@H]1CC[C@H](OC(=O)c2cn(C(C)(C)C)cn2)S[C@@H](C(N)=O)C1
H 1.591 -2.428 -5.525
C 1.277 -4.590 -3.896
H 0.579 -1.288 -4.639
C 0.020 -1.927 -1.949
C -0.704 -2.123 -0.797
H 2.324 3.297 1.759
C -0.096 0.894 1.169
H 2.085 -4.392 -3.194
C 1.331 4.135 3.987
H -1.362 -4.495 -4.674
H 0.712 -5.448 -3.537
H 2.604 5.155 2.631
C -2.064 1.502 3.645
H -1.340 -4.811 -2.347
H 2.647 5.720 4.384
C 0.381 -3.363 -4.037
H 1.000 4.097 5.020
N -1.349 -3.334 -0.830
C 2.241 5.046 3.643
H 0.805 3.752 1.021
H -0.898 4.470 2.333
H -0.219 0.416 2.142
C 1.269 3.030 1.695
O -0.055 -0.111 0.154
H -2.725 0.095 2.321
H -1.425 -2.775 -5.072
H 1.456 1.733 -0.003
H 0.654 2.189 3.594
C 1.195 -2.181 -4.542
H -1.159 3.942 3.994
H 1.708 -4.846 -4.863
H -2.822 3.056 2.442
C -0.842 3.612 3.005
C -1.851 2.565 2.553
H 1.986 1.000 1.501
H -0.374 -3.863 -5.990
H -2.784 -0.334 3.976
C -1.014 -3.852 -1.983
C 1.220 1.642 1.058
C -0.770 -3.642 -5.000
C -0.824 -1.214 0.344
O -1.495 -1.402 1.325
C 0.628 3.158 3.082
H 2.035 -1.965 -3.884
N -0.184 -3.042 -2.711
N -2.745 0.393 3.283
H 0.633 -1.103 -2.259
S -1.580 1.909 0.880
O -1.701 1.720 4.788

Frequencies (harmonic, cm-1): 16, 16, 27, 38, 44, 62, 80, 98, 103, 115, 125, 157, 182, 184, 205, 234, 239, 242, 269, 273, 277, 317, 322, 325, 332, 349, 353, 393, 405, 431, 450, 454, 463, 481, 508, 514, 552, 589, 594, 618, 622, 641, 646, 677, 698, 707, 773, 777, 811, 817, 830, 839, 844, 853, 892, 930, 942, 952, 966, 969, 970, 982, 998, 1026, 1036, 1041, 1056, 1062, 1063, 1065, 1108, 1126, 1138, 1143, 1157, 1186, 1193, 1236, 1239, 1244, 1253, 1272, 1272, 1274, 1291, 1315, 1322, 1334, 1344, 1361, 1368, 1378, 1380, 1391, 1395, 1409, 1412, 1415, 1424, 1437, 1458, 1470, 1485, 1487, 1491, 1495, 1503, 1511, 1513, 1526, 1529, 1570, 1622, 1690, 1748, 1800, 3017, 3032, 3040, 3042, 3043, 3046, 3047, 3053, 3072, 3087, 3097, 3103, 3124, 3125, 3126, 3129, 3131, 3133, 3142, 3156, 3238, 3260, 3305, 3562, 3688
Zero-point energy: 11.185 eV
Entropy at 298.15 K (vibrations below 60 cm^-1 counted as 60): 690.5 J/(mol K)
Rotational constants (GHz): 0.485, 0.094, 0.084